# Computed bond strengths (gas phase, 298.15 K, some bonds left out, machine-learned potential, ±0.02 eV)

## O=C(O)CC(=O)[N+](=O)[O-]

| bond | radicals formed | bond dissociation enthalpy (eV) |
| --- | --- | --- |
| O-H | [O]C(=O)CC(=O)[N+](=O)[O-] + hydrogen atom ([H]) | 4.884 |
| C-O | O=[C]CC(=O)[N+](=O)[O-] + hydroxyl radical ([OH]) | 4.778 |
| C-H | O=C(O)[CH]C(=O)[N+](=O)[O-] + hydrogen atom ([H]) | 4.161 |
| C-C | O=[C]O + [CH2]C(=O)[N+](=O)[O-] | 3.617 |
| C-N | O=[C]CC(=O)O + O=[N+][O-] | 2.202 |

## CC(C=O)N(C)C

| bond | radicals formed | bond dissociation enthalpy (eV) |
| --- | --- | --- |
| C-H | [CH2]C(C=O)N(C)C + hydrogen atom ([H]) | 4.419 |
| C-H | [CH2]N(C)C(C)C=O + hydrogen atom ([H]) | 3.997 |
| C-H | CC([C]=O)N(C)C + hydrogen atom ([H]) | 3.809 |
| C-N | C[N]C(C)C=O + methyl radical ([CH3]) | 3.392 |
| C-H | C[C](C=O)N(C)C + hydrogen atom ([H]) | 3.294 |
| C-C | C[CH]N(C)C + formyl radical ([CH]=O) | 3.236 |
| C-N | C[CH]C=O + C[N]C | 2.945 |
| C-C | methyl radical ([CH3]) + CN(C)[CH]C=O | 2.828 |

## COC1CC(C(N)=O)C1

| bond | radicals formed | bond dissociation enthalpy (eV) |
| --- | --- | --- |
| N-H | COC1CC(C([NH])=O)C1 + hydrogen atom ([H]) | 4.855 |
| C-H | COC1[CH]C(C(N)=O)C1 + hydrogen atom ([H]) | 4.373 |
| C-N | COC1CC([C]=O)C1 + amino radical ([NH2]) | 4.273 |
| C-H | [CH2]OC1CC(C(N)=O)C1 + hydrogen atom ([H]) | 4.171 |
| C-H | CO[C]1CC(C(N)=O)C1 + hydrogen atom ([H]) | 4.163 |
| C-H | COC1C[C](C(N)=O)C1 + hydrogen atom ([H]) | 4.072 |
| C-O | methoxy radical (C[O]) + NC(=O)C1C[CH]C1 | 3.873 |
| C-C | COC1C[CH]C1 + N[C]=O | 3.831 |
| C-O | methyl radical ([CH3]) + NC(=O)C1CC([O])C1 | 3.577 |

## N#Cc1ccc(C=NOC(=O)CC(N)=O)cc1

| bond | radicals formed | bond dissociation enthalpy (eV) |
| --- | --- | --- |
| C-C | [C]#N + NC(=O)CC(=O)ON=Cc1cc[c]cc1 | 5.757 |
| C-H | N#Cc1[c]cc(C=NOC(=O)CC(N)=O)cc1 + hydrogen atom ([H]) | 4.979 |
| N-H | N#Cc1ccc(C=NOC(=O)CC([NH])=O)cc1 + hydrogen atom ([H]) | 4.966 |
| C-H | N#Cc1c[c]c(C=NOC(=O)CC(N)=O)cc1 + hydrogen atom ([H]) | 4.939 |
| C-C | N#Cc1cc[c]cc1 + [CH]=NOC(=O)CC(N)=O | 4.864 |
| C-H | N#Cc1ccc([C]=NOC(=O)CC(N)=O)cc1 + hydrogen atom ([H]) | 4.570 |
| C-N | N#Cc1ccc(C=NOC(=O)C[C]=O)cc1 + amino radical ([NH2]) | 4.419 |
| C-H | N#Cc1ccc(C=NOC(=O)[CH]C(N)=O)cc1 + hydrogen atom ([H]) | 4.027 |
| C-C | N#Cc1ccc(C=NO[C]=O)cc1 + [CH2]C(N)=O | 3.867 |
| C-C | [CH2]C(=O)ON=Cc1ccc(C#N)cc1 + N[C]=O | 3.633 |
| C-O | N#Cc1ccc(C=N[O])cc1 + NC(=O)C[C]=O | 3.161 |
| N-O | [N]=Cc1ccc(C#N)cc1 + NC(=O)CC([O])=O | 2.359 |

## O=C(O)c1cc([N+](=O)[O-])n[nH]1

| bond | radicals formed | bond dissociation enthalpy (eV) |
| --- | --- | --- |
| C-H | O=C(O)c1[c]c([N+](=O)[O-])n[nH]1 + hydrogen atom ([H]) | 5.377 |
| N-H | O=C(O)C1=CC([N+](=O)[O-])=N[N]1 + hydrogen atom ([H]) | 5.106 |
| O-H | [O]C(=O)c1cc([N+](=O)[O-])n[nH]1 + hydrogen atom ([H]) | 4.926 |
| C-C | O=[C]O + O=[N+]([O-])c1c[c][nH]n1 | 4.905 |
| C-O | O=[C]c1cc([N+](=O)[O-])n[nH]1 + hydroxyl radical ([OH]) | 4.834 |
| C-N | O=C(O)c1c[c]n[nH]1 + O=[N+][O-] | 3.174 |